## Acidities (computed, gas phase, 298.15 K, ±0.019 eV)

### CC(=O)C(O)C=O

| ion formed | atom | deprotonation enthalpy (eV) |
| --- | --- | --- |
| CC(=O)[C-](O)C=O | C | 14.564 |
| [CH2-]C(=O)C(O)C=O | C | 15.095 |
| CC(=O)C([O-])C=O | O | 15.449 |

### C[Si](C)(C)C=NN

| ion formed | atom | deprotonation enthalpy (eV) |
| --- | --- | --- |
| C[Si](C)(C)C=N[NH-] | N | 15.787 |

### CN(C)N1CCC([N+](=O)[O-])CC1=O

| ion formed | atom | deprotonation enthalpy (eV) |
| --- | --- | --- |
| CN(C)N1CC[C-]([N+](=O)[O-])CC1=O | C | 15.124 |
| CN(C)N1CCC([N+](=O)[O-])[CH-]C1=O | C | 15.371 |